## Calculated isomers (gas phase, 298.15 K)

### C10H13N (±2 kJ/mol)

isomer                   relative enthalpy (kJ/mol)
C[C@@]1(N)CCc2ccccc21    0
C/C=N/CCc1ccccc1         72
C=C(C)[C@@H](N)c1ccccc1  79
C=CCc1cccc(CN)c1         96
C=C(/C=C/C1CCC1)CC#N     221

### C5H10OSi (±0.7 kJ/mol)

isomer                relative enthalpy (kJ/mol)
CC(=O)/C(C)=C\[SiH3]  0
CC(=O)/C(C)=C/[SiH3]  3

### C8H11NOSi (±0.9 kJ/mol)

isomer                 relative enthalpy (kJ/mol)
[SiH3]/C=C/OCc1ccncc1  0
[SiH3]/C=C\OCc1ccncc1  7

### C11H19ClOS (±1 kJ/mol)

isomer                                     relative enthalpy (kJ/mol)
OCC[C@@H]1S[C@@H](Cl)C[C@@H]2CCCC[C@@H]21  0
OCC[C@@H]1S[C@@H](Cl)C[C@H]2CCCC[C@@H]21   17
OCC[C@@H]1S[C@@H](Cl)C[C@H]2CCCC[C@H]21    18
OCC[C@@H]1S[C@H](Cl)C[C@@H]2CCCC[C@@H]21   21

### C4H6ClNO2 (±0.8 kJ/mol)

isomer           relative enthalpy (kJ/mol)
C/C=N/OC(=O)CCl  0
C/C=N\OC(=O)CCl  2

### C7H11NO3S (±0.9 kJ/mol)

isomer                          relative enthalpy (kJ/mol)
C[C@@H](C[S@](C)=O)OC(=O)CC#N   0
C[C@@H](C[S@@](C)=O)OC(=O)CC#N  1

### C11H15NO2 (±1 kJ/mol)

isomer                               relative enthalpy (kJ/mol)
CC(=O)C[C@H]1C=C[C@@H](NC(C)=O)C=C1  0
CC(=O)C[C@H]1C=C[C@H](NC(C)=O)C=C1   1

### C15H20N2 (±3 kJ/mol)

isomer                                       relative enthalpy (kJ/mol)
C(=N\c1ccccn1)/[C@@H]1CC[C@@H]2CCC[C@@H]2C1  0
C(=C\[C@@H]1CNC[C@@H]2CCC[C@@H]21)/c1ccncc1  50
C[C@@H]1CCc2cc(C#CN3CCCCC3)[nH]c21           184